Deprotonation enthalpies, calculated (gas phase, 298.15 K, ±0.6 kcal/mol)

C[Si](C)(C)c1c(Cl)cc(C(N)=NO)c(F)c1O:

{"ion_formed": "C[Si](C)(C)c1c(Cl)cc(C(N)=NO)c(F)c1[O-]", "atom": "O", "deprotonation_enthalpy_kcal_per_mol": 329.7}
{"ion_formed": "C[Si](C)(C)c1c(Cl)cc(C(N)=N[O-])c(F)c1O", "atom": "O", "deprotonation_enthalpy_kcal_per_mol": 347.4}
{"ion_formed": "C[Si](C)(C)c1c(Cl)cc(C([NH-])=NO)c(F)c1O", "atom": "N", "deprotonation_enthalpy_kcal_per_mol": 350.1}

CS(=O)(=O)C1COC(Cc2ccccc2)C1:

{"ion_formed": "[CH2-]S(=O)(=O)C1COC(Cc2ccccc2)C1", "atom": "C", "deprotonation_enthalpy_kcal_per_mol": 361.3}
{"ion_formed": "CS(=O)(=O)[C-]1COC(Cc2ccccc2)C1", "atom": "C", "deprotonation_enthalpy_kcal_per_mol": 364.9}

O=S(=O)(CO)NCCl:

{"ion_formed": "O=S(=O)(C[O-])NCCl", "atom": "O", "deprotonation_enthalpy_kcal_per_mol": 343.5}
{"ion_formed": "O=S(=O)([CH-]O)NCCl", "atom": "C", "deprotonation_enthalpy_kcal_per_mol": 366.2}